Bond dissociation enthalpy by substituent (calculated, isolated molecules, 298.15 K, machine-learned potential, ±0.6 kcal/mol)

substituent: molecule; product; bond dissociation enthalpy (kcal/mol)
- vinyl: C=CCN(C)C(=O)CNC(C)=O; C=C[CH]N(C)C(=O)CNC(C)=O + [H]; 84.3
- cyano: CC(=O)NCC(=O)N(C)CC#N; CC(=O)NCC(=O)N(C)[CH]C#N + [H]; 86.1
- methoxycarbonyl: COC(=O)CN(C)C(=O)CNC(C)=O; COC(=O)[CH]N(C)C(=O)CNC(C)=O + [H]; 90.6
- H: CC(=O)NCC(=O)N(C)C; [CH2]N(C)C(=O)CNC(C)=O + [H]; 92.7
- cyclobutyl: CC(=O)NCC(=O)N(C)CC1CCC1; CC(=O)NCC(=O)N(C)[CH]C1CCC1 + [H]; 93.8
- chloro: CC(=O)NCC(=O)N(C)CCl; CC(=O)NCC(=O)N(C)[CH]Cl + [H]; 95.8
- hydroxymethyl: CC(=O)NCC(=O)N(C)CCO; CC(=O)NCC(=O)N(C)[CH]CO + [H]; 96.7
- bromo: CC(=O)NCC(=O)N(C)CBr; CC(=O)NCC(=O)N(C)[CH]Br + [H]; 96.8

- methylsulfonyl: CS(=O)(=O)N1CCC(Cc2ccccc2)CC1=O; CS(=O)(=O)N1CC[C](Cc2ccccc2)CC1=O + [H]; 95.3
- methylthio: CSN1CCC(Cc2ccccc2)CC1=O; CSN1CC[C](Cc2ccccc2)CC1=O + [H]; 96.6
- cyclopropyl: O=C1CC(Cc2ccccc2)CCN1C1CC1; O=C1C[C](Cc2ccccc2)CCN1C1CC1 + [H]; 97.1
- ethynyl: C#CN1CCC(Cc2ccccc2)CC1=O; C#CN1CC[C](Cc2ccccc2)CC1=O + [H]; 97.5
- hydroxymethyl: O=C1CC(Cc2ccccc2)CCN1CO; O=C1C[C](Cc2ccccc2)CCN1CO + [H]; 97.7
- acetyl: CC(=O)N1CCC(Cc2ccccc2)CC1=O; CC(=O)N1CC[C](Cc2ccccc2)CC1=O + [H]; 97.7
- fluoro: O=C1CC(Cc2ccccc2)CCN1F; O=C1C[C](Cc2ccccc2)CCN1F + [H]; 97.8
- nitro: O=C1CC(Cc2ccccc2)CCN1[N+](=O)[O-]; O=C1C[C](Cc2ccccc2)CCN1[N+](=O)[O-] + [H]; 97.9

- dimethylamino: CN(C)c1cccc(C(=O)OCC(C)(C)C)c1; CN(C)c1c[c]cc(C(=O)OCC(C)(C)C)c1 + [H]; 112.4
- methylthio: CSc1cccc(C(=O)OCC(C)(C)C)c1; CSc1c[c]cc(C(=O)OCC(C)(C)C)c1 + [H]; 112.8
- hydroxy: CC(C)(C)COC(=O)c1cccc(O)c1; CC(C)(C)COC(=O)c1c[c]cc(O)c1 + [H]; 112.9
- vinyl: C=Cc1cccc(C(=O)OCC(C)(C)C)c1; C=Cc1c[c]cc(C(=O)OCC(C)(C)C)c1 + [H]; 112.9
- bromo: CC(C)(C)COC(=O)c1cccc(Br)c1; CC(C)(C)COC(=O)c1c[c]cc(Br)c1 + [H]; 113.1
- carbamoyl: CC(C)(C)COC(=O)c1cccc(C(N)=O)c1; CC(C)(C)COC(=O)c1c[c]cc(C(N)=O)c1 + [H]; 113.1
- formyl: CC(C)(C)COC(=O)c1cccc(C=O)c1; CC(C)(C)COC(=O)c1c[c]cc(C=O)c1 + [H]; 113.1
- ethynyl: C#Cc1cccc(C(=O)OCC(C)(C)C)c1; C#Cc1c[c]cc(C(=O)OCC(C)(C)C)c1 + [H]; 113.2